## Computed conformers (gas phase, atoms numbered as in the SMILES, hydrogens last, machine-learned potential, ±0.1 kcal/mol)

### O=C1NC(=O)[C@@H](c2ccccc2)[C@@H]1Cl

conformer: shape; ΔE (kcal/mol)
1: C4-C6-C7-C8 -146°; 0.00
2: C4-C6-C7-C8 178°; 0.62

### O=C1NC(=O)[C@@H](c2ccccc2)[C@H]1Cl

1: C4-C6-C7-C8 -150°; 0.00
2: C4-C6-C7-C8 52°; 0.54

### CN[C@@]12CCCC[C@@H]1[C@H](N)NNCC2

conformer: shape | ΔE (kcal/mol)
1: C1-N2-C3-C4 56°; C8-C9-N10-H29 172°; N2 on C3 equatorial; C14 on C3 axial; C9 on C8 equatorial | 0.00
2: C1-N2-C3-C4 56°; C8-C9-N10-H29 41°; N2 on C3 equatorial; C14 on C3 axial; C9 on C8 equatorial | 4.03
3: C1-N2-C3-C4 55°; C8-C9-N10-H29 -82°; N2 on C3 axial; C14 on C3 equatorial; C9 on C8 axial | 4.82
4: C1-N2-C3-C4 54°; C8-C9-N10-H29 62°; N2 on C3 axial; C14 on C3 equatorial; C9 on C8 axial | 5.36
5: C1-N2-C3-C4 -66°; C8-C9-N10-H29 176°; N2 on C3 equatorial; C14 on C3 axial; C9 on C8 equatorial | 6.08

### CN[C@@]12CCCC[C@H]1[C@H](N)NNCC2

1: C1-N2-C3-C4 51°; C8-C9-N10-H29 -72°; N2 on C3 axial; C14 on C3 equatorial; C9 on C8 equatorial | 0.00
2: C1-N2-C3-C4 51°; C8-C9-N10-H29 71°; N2 on C3 axial; C14 on C3 equatorial; C9 on C8 equatorial | 1.05
3: C1-N2-C3-C4 55°; C8-C9-N10-H29 -70°; N2 on C3 axial; C14 on C3 equatorial; C9 on C8 equatorial | 2.60
4: C1-N2-C3-C4 50°; C8-C9-N10-H29 175°; N2 on C3 axial; C14 on C3 equatorial; C9 on C8 equatorial | 3.50
5: C1-N2-C3-C4 55°; C8-C9-N10-H29 -65°; N2 on C3 axial; C14 on C3 equatorial; C9 on C8 equatorial | 6.36

### C=C[C@@H](OC=N)c1ccco1

1: C1-C2-C3-O4 2°; C2-C3-O4-C5 -153°; C3-O4-C5-N6 1°; C2-C3-C7-C8 135° | 0.00
2: C1-C2-C3-O4 -137°; C2-C3-O4-C5 -153°; C3-O4-C5-N6 2°; C2-C3-C7-C8 121° | 0.42
3: C1-C2-C3-O4 119°; C2-C3-O4-C5 -87°; C3-O4-C5-N6 -2°; C2-C3-C7-C8 -113° | 0.72
4: C1-C2-C3-O4 5°; C2-C3-O4-C5 -159°; C3-O4-C5-N6 2°; C2-C3-C7-C8 -90° | 1.14
5: C1-C2-C3-O4 103°; C2-C3-O4-C5 61°; C3-O4-C5-N6 -3°; C2-C3-C7-C8 -35° | 2.64

### CO[P@@H]COC(C)=O

1: C1-O2-P3-C4 111°; O2-P3-C4-O5 -88°; P3-C4-O5-C6 -83°; C4-O5-C6-C7 178° | 0.00
2: C1-O2-P3-C4 101°; O2-P3-C4-O5 52°; P3-C4-O5-C6 84°; C4-O5-C6-C7 -178° | 0.06
3: C1-O2-P3-C4 110°; O2-P3-C4-O5 -81°; P3-C4-O5-C6 -176°; C4-O5-C6-C7 -178° | 0.08
4: C1-O2-P3-C4 104°; O2-P3-C4-O5 55°; P3-C4-O5-C6 -172°; C4-O5-C6-C7 179° | 0.62
5: C1-O2-P3-C4 161°; O2-P3-C4-O5 58°; P3-C4-O5-C6 -179°; C4-O5-C6-C7 180° | 0.75